Electron affinities of radicals (computed, gas phase, 298.15 K, ±0.5 kcal/mol)

{"radical": "[O]C1CN([N+](=O)[O-])CCO1", "anion": "O=[N+]([O-])N1CCOC([O-])C1", "electron_affinity_kcal_per_mol": 69.9}